Calculated acidities (gas phase, 298.15 K, ±2 kJ/mol):

**C#Cc1csc(C(C)(C)C)n1**

{"ion_formed": "[C-]#Cc1csc(C(C)(C)C)n1", "atom": "C", "deprotonation_enthalpy_kj_per_mol": 1549.6}

**C#Cc1csc(C(F)(F)F)n1**

{"ion_formed": "[C-]#Cc1csc(C(F)(F)F)n1", "atom": "C", "deprotonation_enthalpy_kj_per_mol": 1517.1}

**C#Cc1csc(C(N)=O)n1**

{"ion_formed": "C#Cc1csc(C([NH-])=O)n1", "atom": "N", "deprotonation_enthalpy_kj_per_mol": 1470.1}
{"ion_formed": "[C-]#Cc1csc(C(N)=O)n1", "atom": "C", "deprotonation_enthalpy_kj_per_mol": 1522.8}

**C#Cc1csc(C=O)n1**

{"ion_formed": "[C-]#Cc1csc(C=O)n1", "atom": "C", "deprotonation_enthalpy_kj_per_mol": 1517.6}

**C#Cc1csc(CC)n1**

{"ion_formed": "[C-]#Cc1csc(CC)n1", "atom": "C", "deprotonation_enthalpy_kj_per_mol": 1549.7}

**C#Cc1csc(CO)n1**

{"ion_formed": "C#Cc1csc(C[O-])n1", "atom": "O", "deprotonation_enthalpy_kj_per_mol": 1497.0}
{"ion_formed": "[C-]#Cc1csc(CO)n1", "atom": "C", "deprotonation_enthalpy_kj_per_mol": 1530.0}